Effects of one substituent, computed (isolated molecules, 298.15 K, from a machine-learned potential, ±0.02 eV)

Bond dissociation enthalpy:

| substituent | molecule | product | bond dissociation enthalpy (eV) |
| --- | --- | --- | --- |
| ethyl | CCc1ccc(C=O)[nH]1 | CCc1c[c]c(C=O)[nH]1 + [H] | 5.183 |
| hydroxymethyl | O=Cc1ccc(CO)[nH]1 | O=Cc1[c]cc(CO)[nH]1 + [H] | 5.189 |
| H | O=Cc1ccc[nH]1 | O=Cc1[c]cc[nH]1 + [H] | 5.191 |
| acetoxy | CC(=O)Oc1ccc(C=O)[nH]1 | CC(=O)Oc1c[c]c(C=O)[nH]1 + [H] | 5.199 |
| methylsulfonyl | CS(=O)(=O)c1ccc(C=O)[nH]1 | CS(=O)(=O)c1c[c]c(C=O)[nH]1 + [H] | 5.204 |
| trifluoromethyl | O=Cc1ccc(C(F)(F)F)[nH]1 | O=Cc1[c]cc(C(F)(F)F)[nH]1 + [H] | 5.215 |
| nitro | O=Cc1ccc([N+](=O)[O-])[nH]1 | O=Cc1[c]cc([N+](=O)[O-])[nH]1 + [H] | 5.219 |
| cyano | N#Cc1ccc(C=O)[nH]1 | N#Cc1c[c]c(C=O)[nH]1 + [H] | 5.223 |

| substituent | molecule | product | bond dissociation enthalpy (eV) |
| --- | --- | --- | --- |
| dimethylamino | CN(C)c1ccc(S)cc1 | CN(C)c1[c]cc(S)cc1 + [H] | 4.821 |
| H | Sc1ccccc1 | Sc1c[c]ccc1 + [H] | 4.882 |
| aminomethyl | NCc1ccc(S)cc1 | NCc1[c]cc(S)cc1 + [H] | 4.887 |
| amino | Nc1ccc(S)cc1 | Nc1[c]cc(S)cc1 + [H] | 4.907 |
| hydroxy | Oc1ccc(S)cc1 | Oc1[c]cc(S)cc1 + [H] | 4.911 |
| carboxy | O=C(O)c1ccc(S)cc1 | O=C(O)c1[c]cc(S)cc1 + [H] | 4.941 |
| chloro | Sc1ccc(Cl)cc1 | Sc1c[c]c(Cl)cc1 + [H] | 4.961 |
| methylsulfonyl | CS(=O)(=O)c1ccc(S)cc1 | CS(=O)(=O)c1[c]cc(S)cc1 + [H] | 4.963 |

Condensation of the acid with methylamine with CN:

| substituent | molecule | product | reaction enthalpy (eV) |
| --- | --- | --- | --- |
| 4-cyanophenyl | N#Cc1ccc(CC(C(=O)O)C(F)F)cc1 | CNC(=O)C(Cc1ccc(C#N)cc1)C(F)F + O | -0.416 |
| 4-chlorophenyl | O=C(O)C(Cc1ccc(Cl)cc1)C(F)F | CNC(=O)C(Cc1ccc(Cl)cc1)C(F)F + O | -0.407 |
| acetamido | CC(=O)NCC(C(=O)O)C(F)F | CNC(=O)C(CNC(C)=O)C(F)F + O | -0.395 |
| methoxycarbonyl | COC(=O)CC(C(=O)O)C(F)F | CNC(=O)C(CC(=O)OC)C(F)F + O | -0.393 |
| trimethylsilyl | C[Si](C)(C)CC(C(=O)O)C(F)F | CNC(=O)C(C[Si](C)(C)C)C(F)F + O | -0.379 |
| phenoxy | O=C(O)C(COc1ccccc1)C(F)F | CNC(=O)C(COc1ccccc1)C(F)F + O | -0.366 |
| H | CC(C(=O)O)C(F)F | CNC(=O)C(C)C(F)F + O | -0.347 |
| 4-nitrophenyl | O=C(O)C(Cc1ccc([N+](=O)[O-])cc1)C(F)F | CNC(=O)C(Cc1ccc([N+](=O)[O-])cc1)C(F)F + O | -0.308 |
| acetyl | CC(=O)CC(C(=O)O)C(F)F | CNC(=O)C(CC(C)=O)C(F)F + O | -0.305 |